One bond to hydrogen stretched or pressed, computed positions (bohr) and forces (hartree/bohr, ±0.00018). Atoms in the order of the SMILES, hydrogens last

molecule	bond	relaxed length (bohr)	length (bohr)	force on H, away from its neighbour (hartree/bohr)	energy above the relaxed shape (hartree)
CN(C)[C@H]1C(=O)NC(=O)[C@H]1[S@](C)=O	C3–H19	2.060	1.813	0.1231	0.0133

CN(C)[C@H]1C(=O)NC(=O)[C@H]1[S@](C)=O

atom x y z Fx Fy Fz
C1 2.595 -4.621 -0.819 -0.0004 -0.0003 -0.0002
N2 1.640 -2.042 -0.885 0.0004 -0.0024 0.0000
C3 3.695 -0.218 -0.855 0.0428 -0.1080 0.0096
C4 -0.301 -1.609 1.012 -0.0005 -0.0001 0.0000
C5 0.855 -0.987 3.595 -0.0003 -0.0002 -0.0005
O6 1.983 -2.383 4.990 0.0003 -0.0002 0.0005
N7 0.554 1.594 3.963 0.0002 0.0000 -0.0005
C8 -0.832 2.805 2.106 -0.0001 0.0012 0.0000
O9 -1.120 5.060 1.959 0.0001 -0.0009 0.0001
C10 -1.922 0.729 0.441 0.0004 -0.0003 -0.0001
S11 -2.144 1.276 -2.956 -0.0003 -0.0003 0.0004
C12 -4.355 3.837 -2.767 0.0001 0.0001 -0.0006
O13 -3.595 -0.923 -3.895 0.0003 0.0003 0.0000
H14 1.023 -5.930 -1.026 0.0001 -0.0001 0.0001
H15 3.613 -5.059 0.932 0.0000 0.0001 -0.0001
H16 3.870 -4.884 -2.412 -0.0002 0.0001 0.0003
H17 4.871 -0.334 0.853 0.0009 -0.0020 -0.0001
H18 4.896 -0.574 -2.488 0.0005 -0.0018 0.0008
H19 3.057 1.472 -1.012 -0.0443 0.1144 -0.0103
H20 -1.450 -3.307 1.139 0.0002 0.0002 0.0000
H21 1.378 2.538 5.397 0.0001 0.0002 0.0002
H22 -3.870 0.403 1.044 -0.0001 0.0001 0.0000
H23 -4.804 4.331 -4.710 0.0001 0.0001 0.0001
H24 -3.498 5.420 -1.776 0.0001 0.0001 0.0001
H25 -6.049 3.176 -1.807 -0.0002 -0.0001 0.0002